Calculated tautomeric equilibria (gas phase, 298.15 K, machine-learned potential, ±2 kJ/mol)

tautomer A	tautomer B	ΔH (A to B) (kJ/mol)	ΔG (A to B) (kJ/mol)
COOCC=CCC(N)=O	COOCC=CC=C(N)O	81	81
COOCC=CCC(N)=O	COOCC=CCC(=N)O	50	51
CS(=O)(=O)CC(O)=CC(=O)O	CS(=O)(=O)CC(=O)C=C(O)O	27	27
CS(=O)(=O)CC(O)=CC(=O)O	CS(=O)(=O)CC(=O)CC(=O)O	5	1
CS(=O)(=O)CC(O)=CC(=O)O	CS(=O)(=O)C=C(O)C=C(O)O	76	78
CS(=O)(=O)CC(O)=CC(=O)O	CS(=O)(=O)C=C(O)CC(=O)O	24	22
NC(=O)C1CCC(=O)C(N)C1	N=C1CC(C(N)=O)CCC1O	13	16
NC(=O)C1CCC(=O)C(N)C1	N=C(O)C1CCC(O)=C(N)C1	74	78
NC(=O)C1CCC(=O)C(N)C1	NC(=O)C1CCC(O)=C(N)C1	22	22
NC(=O)C1CCC(=O)C(N)C1	N=C1CC(=C(N)O)CCC1O	116	120
O=C1CC(c2ccccc2)CN1c1ccccc1	OC1=CC(c2ccccc2)CN1c1ccccc1	116	115
CC(=O)Oc1ccc(Cc2ccccc2)s1	C=C(O)Oc1ccc(Cc2ccccc2)s1	103	104
O=C(O)CNc1ccc(C(F)(F)F)cc1	OC(O)C=Nc1ccc(C(F)(F)F)cc1	96	96
O=C(O)CNc1ccc(C(F)(F)F)cc1	OC(O)=CNc1ccc(C(F)(F)F)cc1	91	91
CC(=O)Oc1cc(Cl)ccn1	C=C(O)Oc1cc(Cl)ccn1	86	91
CS(=O)(=O)c1cc(Cc2ccccc2)n[nH]1	CS(=O)(=O)c1cc(Cc2ccccc2)[nH]n1	-1	-1